Enthalpies of isomers (computed, isolated molecules, 298.15 K)

**C13H9N (±0.03 eV)**

isomer: enthalpy above the lowest of these (eV)
C#Cc1ccc(-c2ccccc2)cn1: 2.002
C#Cc1ccc(-c2ccccc2)nc1: 1.891
c1ccc2cc3cnccc3cc2c1: 0.000

**C10H13N5OSi (±0.012 eV)**

C[Si](C)(C/C=N/O)c1nnc2ccncc2n1: 0.063
C[Si](C)(C/C=N\O)c1nnc2ccncc2n1: 0.000

**C2H7BO5S (±0.018 eV)**

CS(=O)(=O)OCB(O)O: 0.914
CS(=O)(=O)COB(O)O: 0.000

**C12H18N2O (±0.011 eV)**

C=C[C@@H]1CCCC[C@@H]1CNc1cnoc1: 0.103
C=C[C@@H]1CCCC[C@H]1CNc1cnoc1: 0.000

**C5H9NO2 (±0.016 eV)**

CC#CCC(N)(O)O: 1.194
C=CC(=O)OCCN: 0.532
C=C(C)NCC(=O)O: 0.000

**C12H19NOSi (±0.011 eV)**

C[Si](C)(C)C/C(O)=C\c1ccc(N)cc1: 0.080
C[Si](C)(C)C/C(O)=C/c1ccc(N)cc1: 0.000

**C9H7N (±0.009 eV)**

C#C/C=C\c1ccncc1: 0.031
C#C/C=C/c1ccncc1: 0.000

**C5H12O2SSi (±0.018 eV)**

CSCC(=O)C[C@@H](O)[SiH3]: 0.858
CS[C@@H](O)CC(=O)C[SiH3]: 0.550
CS[C@@H](C[SiH3])OC(C)=O: 0.184
C[C@@H](CS)OC(=O)C[SiH3]: 0.000